Bonds broken and formed, calculated (gas phase, 298.15 K, bond dissociation enthalpies in kJ/mol, machine-learned potential, ±2 kJ/mol)

COc1cocc1OC(C)=O + ClCl -> CC(=O)OCl + COc1cocc1Cl
Broken: O-C in COc1cocc1OC(C)=O 436.0, Cl-Cl in ClCl 242.0
Formed: O-Cl in CC(=O)OCl 196.7, C-Cl in COc1cocc1Cl 422.7
ΔH = 678.0 - 619.4 = 58.6 kJ/mol

CC(=O)c1ccc(B(O)O)o1 + F -> OB(O)c1ccc(F)o1 + CC=O
Broken: C-C in CC(=O)c1ccc(B(O)O)o1 441.5, F-H in F 570.3
Formed: C-F in OB(O)c1ccc(F)o1 546.7, C-H in CC=O 372.9
ΔH = 1011.8 - 919.6 = 92.2 kJ/mol

BrC1CN(c2ccccc2)CCO1 + Cl -> ClN1CCOC(Br)C1 + c1ccccc1
Broken: N-C in BrC1CN(c2ccccc2)CCO1 403.0, Cl-H in Cl 431.1
Formed: N-Cl in ClN1CCOC(Br)C1 230.5, C-H in c1ccccc1 471.0
ΔH = 834.1 - 701.5 = 132.6 kJ/mol

CCCC=N + O -> CC(O)CC=N + [H][H]
Broken: C-H in CCCC=N 414.1, O-H in O 496.4
Formed: C-O in CC(O)CC=N 413.5, H-H in [H][H] 435.4
ΔH = 910.5 - 848.9 = 61.6 kJ/mol

Cc1ccncc1CO + Br -> Cc1ccncc1Br + CO
Broken: C-C in Cc1ccncc1CO 417.5, Br-H in Br 364.7
Formed: C-Br in Cc1ccncc1Br 345.8, C-H in CO 401.6
ΔH = 782.2 - 747.4 = 34.8 kJ/mol